## Isomers, calculated (gas phase, 298.15 K)

### C7H13BO4 (±0.2 kcal/mol)

isomer,ΔH relative to the lowest isomer listed (kcal/mol)
CC(C)/C=C\C(=O)OCB(O)O,2.1
CC(C)/C=C/C(=O)OCB(O)O,0.0

### C17H25BrN2O3 (±1 kcal/mol)

isomer,ΔH relative to the lowest isomer listed (kcal/mol)
CC(=O)[C@]1(C=O)CCN[C@@H](/C=C/[C@]23CCNC[C@@]2(Br)OCC3)C1,0.4
O[C@H]1CC[C@H]2CCCO[C@@]2(Br)[C@@H]2NCCC[C@@]12Oc1ccc[nH]1,0.0

### C10H16O3 (±0.2 kcal/mol)

isomer,ΔH relative to the lowest isomer listed (kcal/mol)
O=C1OC[C@H](C2CCC2)[C@H]1CCO,0.0
O=C1OC[C@H](C2CCC2)[C@@H]1CCO,0.9